## Bonds broken and formed (calculated, gas phase, 298.15 K, bond dissociation enthalpies in kJ/mol, from a machine-learned potential, ±2 kJ/mol)

COC(=O)N1CCOC(CO)C1 + S -> CS + O=C(O)N1CCOC(CO)C1: ΔH -25.5 kJ/mol
  broken: C-O in COC(=O)N1CCOC(CO)C1 359.8, S-H in S 380.5
  formed: C-S in CS 311.1, O-H in O=C(O)N1CCOC(CO)C1 454.7

COC(=O)CNS(=O)(=O)C[N+](=O)[O-] + S -> CS + O=C(O)CNS(=O)(=O)C[N+](=O)[O-]: ΔH -25.7 kJ/mol
  broken: C-O in COC(=O)CNS(=O)(=O)C[N+](=O)[O-] 376.4, S-H in S 380.5
  formed: C-S in CS 311.1, O-H in O=C(O)CNS(=O)(=O)C[N+](=O)[O-] 471.5

C=CCC(C)(C)S + [H][H] -> C=C + CC(C)(C)S: ΔH -31.7 kJ/mol
  broken: C-C in C=CCC(C)(C)S 416.2, H-H in [H][H] 435.4
  formed: C-H in C=C 462.1, C-H in CC(C)(C)S 421.2